Bond lengths and angles of C[Si](C)(C)CC(=O)CN (calculated, gas phase, atoms numbered as in the SMILES, hydrogens last):

bond: length (Å)
C1-Si2: 1.868
Si2-C3: 1.860
Si2-C4: 1.866
Si2-C5: 1.896
C5-C6: 1.496
C6=O7: 1.215
C6-C8: 1.522
C8-N9: 1.446

angle: value (degrees)
C1-Si2-C3: 110.1
C1-Si2-C4: 110.1
C1-Si2-C5: 109.1
C3-Si2-C4: 111.1
C3-Si2-C5: 108.5
C4-Si2-C5: 107.8
Si2-C5-C6: 110.9
C5-C6-O7: 122.5
C5-C6-C8: 116.5
O7-C6-C8: 120.9
C6-C8-N9: 116.0